## Isomers of C13H13N5O2 (computed, gas phase, 298.15 K, from a machine-learned potential, ±0.3 kcal/mol)

| isomer | ΔH relative to the lowest isomer listed (kcal/mol) |
| --- | --- |
| O/N=C\c1c[nH]c(COCc2ccc3[nH]ncc3c2)n1 | 0.0 |
| O/N=C/c1c[nH]c(COCc2ccc3[nH]ncc3c2)n1 | 1.5 |